## Calculated enthalpies of isomers (gas phase, 298.15 K)

### C9H10BNO2 (±1 kJ/mol)

| isomer | relative enthalpy (kJ/mol) |
| --- | --- |
| OB(O)/C=C/C=C/c1ccncc1 | 0 |
| OB(O)/C=C\C=C\c1ccncc1 | 4 |
| OB(O)/C=C/C=C\c1ccncc1 | 11 |
| OB(O)/C=C\C=C/c1ccncc1 | 18 |

### C9H18NOP (±0.9 kJ/mol)

| isomer | relative enthalpy (kJ/mol) |
| --- | --- |
| CP(C)[C@H]1CC[C@H](C(N)=O)CC1 | 0 |
| CP(C)[C@H]1CC[C@@H](C(N)=O)CC1 | 6 |

### C10H7BrN2 (±2 kJ/mol)

| isomer | relative enthalpy (kJ/mol) |
| --- | --- |
| Brc1ccnc(-c2ccccc2)n1 | 0 |
| Brc1ccc(-c2ccccc2)nn1 | 108 |
| C#CCc1ccc2[nH]nc(Br)c2c1 | 213 |

### C13H11NO2 (±3 kJ/mol)

| isomer | relative enthalpy (kJ/mol) |
| --- | --- |
| O=C(Cc1ccncc1)Oc1ccccc1 | 0 |
| N#C[C@@](O)(Cc1ccco1)c1ccccc1 | 96 |
| C=C[C@@H](O)/C=C/C(=O)c1ccc(C#N)cc1 | 149 |
| CC(=O)OC=C=CCc1ccc(C#N)cc1 | 159 |
| CC#CCC(=O)[C@@H](O)c1ccc(C#N)cc1 | 181 |
| C#CCCC(=O)[C@@H](O)c1ccc(C#N)cc1 | 195 |